Calculated vibrations (gas phase, harmonic)

Cc1ncc2c(C(C)C)cccc2c1C, C14H17N

Frequencies (harmonic, cm-1): 56, 77, 100, 125, 157, 162, 173, 214, 235, 283, 294, 307, 315, 340, 349, 411, 457, 488, 511, 522, 531, 558, 616, 646, 694, 731, 770, 808, 827, 885, 892, 917, 936, 939, 954, 978, 994, 1002, 1045, 1066, 1067, 1098, 1116, 1141, 1164, 1176, 1215, 1229, 1276, 1292, 1330, 1346, 1375, 1398, 1402, 1408, 1417, 1422, 1432, 1447, 1480, 1489, 1491, 1494, 1501, 1511, 1512, 1513, 1521, 1533, 1625, 1628, 1661, 3032, 3036, 3037, 3040, 3042, 3093, 3102, 3105, 3111, 3119, 3121, 3152, 3156, 3176, 3183, 3205, 3212
Zero-point energy: 173.0 kcal/mol
Entropy at 298.15 K (vibrations below 60 cm^-1 counted as 60): 489.0 J/(mol K)
Rotational constants (GHz): 1.115, 0.432, 0.328

Cc1ncc2c(C(F)F)cnnc2n1, C8H6F2N4

Frequencies (harmonic, cm-1): 57, 74, 99, 133, 135, 168, 263, 281, 333, 346, 447, 462, 496, 528, 533, 585, 649, 682, 716, 741, 762, 840, 897, 932, 939, 967, 1041, 1070, 1072, 1080, 1099, 1144, 1183, 1278, 1289, 1300, 1374, 1378, 1403, 1410, 1432, 1457, 1484, 1487, 1522, 1580, 1630, 1654, 3057, 3112, 3125, 3174, 3187, 3198
Zero-point energy: 87.6 kcal/mol
Entropy at 298.15 K (vibrations below 60 cm^-1 counted as 60): 442.6 J/(mol K)
Rotational constants (GHz): 1.141, 0.562, 0.405

Cc1ncc2c(NCc3csnn3)cccc2c1S(N)(=O)=O, C13H13N5O2S2

Frequencies (harmonic, cm-1): 14, 27, 37, 37, 65, 85, 125, 126, 144, 174, 182, 205, 250, 266, 282, 294, 299, 342, 365, 391, 411, 421, 478, 485, 499, 505, 523, 542, 556, 570, 590, 600, 628, 644, 658, 705, 731, 734, 762, 793, 794, 817, 828, 854, 867, 893, 897, 911, 946, 978, 989, 996, 1001, 1058, 1066, 1075, 1085, 1094, 1126, 1140, 1188, 1203, 1218, 1255, 1269, 1284, 1290, 1336, 1361, 1365, 1379, 1400, 1404, 1421, 1445, 1470, 1481, 1491, 1496, 1499, 1533, 1542, 1594, 1608, 1625, 1664, 3068, 3076, 3129, 3142, 3167, 3177, 3178, 3197, 3256, 3259, 3527, 3530, 3639
Zero-point energy: 163.1 kcal/mol
Entropy at 298.15 K (vibrations below 60 cm^-1 counted as 60): 600.9 J/(mol K)
Rotational constants (GHz): 0.488, 0.140, 0.130